# Computed conformers of F/N=C\C=C\c1cccs1 (gas phase, atoms numbered as in the SMILES, hydrogens last, ±0.1 kcal/mol)

| conformer | shape | ΔE (kcal/mol) |
| --- | --- | --- |
| 1 | N2-C3-C4-C5 -180°; C4-C5-C6-C7 180° | 0.00 |
| 2 | N2-C3-C4-C5 180°; C4-C5-C6-C7 0° | 0.94 |
| 3 | N2-C3-C4-C5 0°; C4-C5-C6-C7 180° | 2.88 |
| 4 | N2-C3-C4-C5 1°; C4-C5-C6-C7 -2° | 4.19 |

16
F/N=C\C=C\c1cccs1 conformer 1, 0.00 kcal/mol
F 0.12 -3.39 -2.63
N -0.87 -3.73 -1.69
C -1.00 -2.77 -0.85
C -0.28 -1.52 -0.79
C -0.55 -0.63 0.18
C 0.09 0.65 0.36
C -0.18 1.56 1.35
C 0.62 2.73 1.27
C 1.48 2.69 0.22
S 1.34 1.24 -0.68
H -1.76 -2.99 -0.10
H 0.47 -1.33 -1.55
H -1.31 -0.87 0.92
H -0.93 1.39 2.11
H 0.55 3.56 1.96
H 2.20 3.43 -0.08

16
F/N=C\C=C\c1cccs1 conformer 2, 0.94 kcal/mol
F 0.22 -2.32 -3.40
N -0.40 -3.22 -2.51
C -0.55 -2.65 -1.37
C -0.18 -1.31 -0.98
C -0.43 -0.88 0.27
C -0.09 0.44 0.77
C 0.52 1.50 0.14
C 0.68 2.62 0.98
C 0.19 2.41 2.24
S -0.46 0.85 2.41
H -1.03 -3.31 -0.65
H 0.29 -0.68 -1.72
H -0.91 -1.55 0.97
H 0.84 1.46 -0.89
H 1.14 3.55 0.67
H 0.19 3.09 3.07

16
F/N=C\C=C\c1cccs1 conformer 3, 2.88 kcal/mol
F -0.16 -1.69 -3.13
N -0.98 -0.71 -3.75
C -1.23 0.23 -2.92
C -0.86 0.48 -1.54
C -0.10 -0.30 -0.73
C 0.23 0.02 0.64
C 0.99 -0.76 1.48
C 1.14 -0.19 2.77
C 0.50 1.01 2.89
S -0.30 1.45 1.44
H -1.85 0.98 -3.40
H -1.25 1.41 -1.14
H 0.30 -1.23 -1.10
H 1.42 -1.70 1.17
H 1.70 -0.65 3.57
H 0.45 1.65 3.75

16
F/N=C\C=C\c1cccs1 conformer 4, 4.19 kcal/mol
F -1.24 -3.09 1.54
N 0.09 -3.51 1.80
C 0.92 -2.63 1.37
C 0.76 -1.36 0.70
C -0.39 -0.73 0.36
C -0.43 0.56 -0.30
C 0.58 1.40 -0.69
C 0.11 2.58 -1.31
C -1.25 2.62 -1.39
S -1.96 1.23 -0.71
H 1.93 -2.96 1.57
H 1.70 -0.87 0.46
H -1.33 -1.20 0.59
H 1.63 1.19 -0.53
H 0.75 3.37 -1.67
H -1.87 3.40 -1.81